## Effects of one substituent, computed (isolated molecules, 298.15 K, machine-learned potential, ±2 kJ/mol)

### Bond dissociation enthalpy

{"substituent": "methylthio", "molecule": "COP(=O)(OC)Oc1ccc(SC)cc1", "product": "COP(=O)(OC)Oc1c[c]c(SC)cc1 + [H]", "bond_dissociation_enthalpy_kj_per_mol": 470}
{"substituent": "H", "molecule": "COP(=O)(OC)Oc1ccccc1 (dimethoxyphosphoryloxybenzene)", "product": "COP(=O)(OC)Oc1c[c]ccc1 + [H]", "bond_dissociation_enthalpy_kj_per_mol": 472}
{"substituent": "acetamido", "molecule": "COP(=O)(OC)Oc1ccc(NC(C)=O)cc1", "product": "COP(=O)(OC)Oc1c[c]c(NC(C)=O)cc1 + [H]", "bond_dissociation_enthalpy_kj_per_mol": 474}
{"substituent": "hydroxy", "molecule": "COP(=O)(OC)Oc1ccc(O)cc1", "product": "COP(=O)(OC)Oc1c[c]c(O)cc1 + [H]", "bond_dissociation_enthalpy_kj_per_mol": 475}
{"substituent": "ethynyl", "molecule": "C#Cc1ccc(OP(=O)(OC)OC)cc1", "product": "C#Cc1[c]cc(OP(=O)(OC)OC)cc1 + [H]", "bond_dissociation_enthalpy_kj_per_mol": 477}

{"substituent": "nitro", "molecule": "CSc1ccc2nc([N+](=O)[O-])[nH]c2c1", "product": "CSc1[c]cc2nc([N+](=O)[O-])[nH]c2c1 + [H]", "bond_dissociation_enthalpy_kj_per_mol": 469}
{"substituent": "carbamoyl", "molecule": "CSc1ccc2nc(C(N)=O)[nH]c2c1", "product": "CSc1[c]cc2nc(C(N)=O)[nH]c2c1 + [H]", "bond_dissociation_enthalpy_kj_per_mol": 470}
{"substituent": "fluoro", "molecule": "CSc1ccc2nc(F)[nH]c2c1", "product": "CSc1[c]cc2nc(F)[nH]c2c1 + [H]", "bond_dissociation_enthalpy_kj_per_mol": 470}
{"substituent": "amino", "molecule": "CSc1ccc2nc(N)[nH]c2c1", "product": "CSc1[c]cc2nc(N)[nH]c2c1 + [H]", "bond_dissociation_enthalpy_kj_per_mol": 471}
{"substituent": "aminomethyl", "molecule": "CSc1ccc2nc(CN)[nH]c2c1", "product": "CSc1[c]cc2nc(CN)[nH]c2c1 + [H]", "bond_dissociation_enthalpy_kj_per_mol": 471}

### Deprotonation enthalpy

{"substituent": "nitro", "molecule": "C#CC[N+](=O)[O-]", "product": "C#C[CH-][N+](=O)[O-]", "deprotonation_enthalpy_kj_per_mol": 1419}
{"substituent": "formyl", "molecule": "C#CCC=O", "product": "C#C[CH-]C=O", "deprotonation_enthalpy_kj_per_mol": 1457}
{"substituent": "methylsulfonyl", "molecule": "C#CCS(C)(=O)=O", "product": "C#C[CH-]S(C)(=O)=O", "deprotonation_enthalpy_kj_per_mol": 1462}
{"substituent": "cyano", "molecule": "C#CCC#N (cyanomethylacetylene)", "product": "C#C[CH-]C#N", "deprotonation_enthalpy_kj_per_mol": 1464}
{"substituent": "carbamoyl", "molecule": "C#CCC(N)=O", "product": "C#C[CH-]C(N)=O", "deprotonation_enthalpy_kj_per_mol": 1489}